**Isomers (calculated, gas phase, 298.15 K)**

C10H13F3N6O (±0.9 kcal/mol):

isomer: enthalpy above the lowest of these (kcal/mol)
- CN(C)c1c[nH]c(OC(F)(F)F)c1CNc1nnc[nH]1: 23.6
- CC(=O)N/C(=N\c1nncn1C(F)(F)F)[C@@H]1CCNC1: 0.0

C9H13Cl (±0.2 kcal/mol):

- C=C[C@@H]1CCC=C[C@H]1CCl: 0.0
- C=C[C@@H]1CCC=C[C@@H]1CCl: 1.1

C10H10O3S (±0.6 kcal/mol):

- C#CCc1cccc(OS(C)(=O)=O)c1: 23.3
- C#CCOc1cccc(S(C)(=O)=O)c1: 37.5
- CS(=O)(=O)c1cccc(/C=C/C=O)c1: 0.0
- C#Cc1cccc(OCS(C)(=O)=O)c1: 35.5

C10H12N2OS (±0.2 kcal/mol):

- c1cc(O[C@@H]2CS[C@H]3CC[C@H]32)ncn1: 0.0
- c1cc(O[C@@H]2CS[C@@H]3CC[C@@H]23)ncn1: 18.7
- c1cc(O[C@@H]2CS[C@@H]3CC[C@H]23)ncn1: 0.5

C7H12O3S (±0.2 kcal/mol):

- CS(=O)(=O)/C=C\[C@@H]1C[C@H]1CO: 0.0
- CS(=O)(=O)/C=C/[C@@H]1C[C@H]1CO: 1.7
- CS(=O)(=O)/C=C/[C@@H]1C[C@@H]1CO: 0.8
- CS(=O)(=O)/C=C\[C@@H]1C[C@@H]1CO: 2.5

C7H11FO2S (±0.2 kcal/mol):

- C=C[C@@H](CF)O/C=C/[S@@](C)=O: 0.0
- C=C[C@@H](CF)O/C=C\[S@@](C)=O: 2.3
- C=C[C@@H](CF)O/C=C\[S@](C)=O: 1.3
- C=C[C@@H](CF)O/C=C/[S@](C)=O: 0.2